Conformers (calculated, gas phase, atoms numbered as in the SMILES, hydrogens last, ±0.4 kJ/mol)

**CC(C)[C@]1([Si](C)(C)CNN)CCC[C@@H](C(C)(C)C)C1**

conformer	shape	ΔE (kJ/mol)
1	C1-C2-C4-Si5 -50°; C2-C4-Si5-C6 82°; C4-Si5-C8-N9 -61°; Si5-C8-N9-N10 -173°; C8-N9-N10-H36 -86°; C2 on C4 axial; Si5 on C4 equatorial; C15 on C14 equatorial	0.00
2	C1-C2-C4-Si5 -77°; C2-C4-Si5-C6 165°; C4-Si5-C8-N9 -83°; Si5-C8-N9-N10 -179°; C8-N9-N10-H36 -30°; C2 on C4 axial; Si5 on C4 equatorial; C15 on C14 equatorial	4.45
3	C1-C2-C4-Si5 -77°; C2-C4-Si5-C6 167°; C4-Si5-C8-N9 173°; Si5-C8-N9-N10 -80°; C8-N9-N10-H36 -86°; C2 on C4 axial; Si5 on C4 equatorial; C15 on C14 equatorial	13.82
4	C1-C2-C4-Si5 -50°; C2-C4-Si5-C6 -47°; C4-Si5-C8-N9 162°; Si5-C8-N9-N10 -179°; C8-N9-N10-H36 -85°	17.32
5	C1-C2-C4-Si5 -49°; C2-C4-Si5-C6 77°; C4-Si5-C8-N9 -77°; Si5-C8-N9-N10 178°; C8-N9-N10-H36 85°	19.66

**CC(C)[C@]12[C@@H](C)CCC[C@H]1[C@@H](S)C[C@@H]2O**

conformer	shape	ΔE (kJ/mol)
1	C1-C2-C4-C5 -177°; C10-C11-S12-H35 -166°; C13-C14-O15-H39 169°; C2 on C4 equatorial; C14 on C4 axial; C6 on C5 equatorial; C11 on C10 equatorial	0.00
2	C1-C2-C4-C5 81°; C10-C11-S12-H35 68°; C13-C14-O15-H39 169°; C2 on C4 equatorial; C14 on C4 axial; C6 on C5 equatorial; C11 on C10 equatorial	2.04
3	C1-C2-C4-C5 81°; C10-C11-S12-H35 -170°; C13-C14-O15-H39 169°; C2 on C4 equatorial; C14 on C4 axial; C6 on C5 equatorial; C11 on C10 equatorial	3.02
4	C1-C2-C4-C5 81°; C10-C11-S12-H35 -167°; C13-C14-O15-H39 -51°; C2 on C4 equatorial; C14 on C4 axial; C6 on C5 equatorial; C11 on C10 equatorial	6.19
5	C1-C2-C4-C5 175°; C10-C11-S12-H35 70°; C13-C14-O15-H39 67°	6.97

**CC(C)[C@]12C[C@H](F)[C@]1(Br)[C@H](C(F)(F)F)CCN2**

conformer	shape	ΔE (kJ/mol)
1	C1-C2-C4-C5 49°; C8-C10-C11-F12 166°	0.00
2	C1-C2-C4-C5 172°; C8-C10-C11-F12 -175°	7.72
3	C1-C2-C4-C5 -78°; C8-C10-C11-F12 172°	7.83
4	C1-C2-C4-C5 -177°; C8-C10-C11-F12 -61°	26.21

**CC(C)[C@]12C[C@H](F)[C@@]1(Br)[C@H](C(F)(F)F)CCN2**

conformer	shape	ΔE (kJ/mol)
1	C1-C2-C4-C5 -68°; C8-C10-C11-F12 -78°	0.00
2	C1-C2-C4-C5 178°; C8-C10-C11-F12 -79°	0.77
3	C1-C2-C4-C5 -58°; C8-C10-C11-F12 -50°	4.61
4	C1-C2-C4-C5 29°; C8-C10-C11-F12 -79°	7.39
5	C1-C2-C4-C5 50°; C8-C10-C11-F12 42°	13.51

**CC(C)[C@]12C[C@@H](F)[C@]1(Br)[C@H](C(F)(F)F)CCN2**

conformer	shape	ΔE (kJ/mol)
1	C1-C2-C4-C5 -80°; C8-C10-C11-F12 165°	0.00
2	C1-C2-C4-C5 -77°; C8-C10-C11-F12 46°; C2 on C4 axial; C5 on C4 equatorial; C6 on C8 equatorial; Br9 on C8 axial; C11 on C10 axial	4.22
3	C1-C2-C4-C5 -80°; C8-C10-C11-F12 46°	6.58
4	C1-C2-C4-C5 -69°; C8-C10-C11-F12 -171°	16.62
5	C1-C2-C4-C5 47°; C8-C10-C11-F12 55°	20.23

**CC(C)[C@]12C[C@H](N(C)C)N[C@H]1CCCN2**

conformer	shape	ΔE (kJ/mol)
1	C1-C2-C4-C5 -67°; C5-C6-N7-C8 -71°; C2 on C4 axial; C5 on C4 equatorial; N10 on C11 axial	0.00
2	C1-C2-C4-C5 -63°; C5-C6-N7-C8 -176°; C2 on C4 axial; C5 on C4 equatorial; N10 on C11 axial	1.47
3	C1-C2-C4-C5 55°; C5-C6-N7-C8 75°	3.76
4	C1-C2-C4-C5 -70°; C5-C6-N7-C8 -65°	5.72